Bond lengths and angles, calculated (gas phase, atoms numbered as in the SMILES, hydrogens last)

**CC#C[C@@H]1CCC=C[C@@H]1c1ccc(OC)cc1**

{"bond": "C1-C2", "length_angstrom": 1.460}
{"bond": "C2#C3", "length_angstrom": 1.207}
{"bond": "C3-C4", "length_angstrom": 1.461}
{"bond": "C4-C5", "length_angstrom": 1.530}
{"bond": "C5-C6", "length_angstrom": 1.524}
{"bond": "C6-C7", "length_angstrom": 1.501}
{"bond": "C7=C8", "length_angstrom": 1.335}
{"bond": "C8-C9", "length_angstrom": 1.504}
{"bond": "C9-C10", "length_angstrom": 1.515}
{"bond": "C10:C11", "length_angstrom": 1.389}
{"bond": "C11:C12", "length_angstrom": 1.397}
{"bond": "C12:C13", "length_angstrom": 1.390}
{"bond": "C13-O14", "length_angstrom": 1.361}
{"bond": "O14-C15", "length_angstrom": 1.413}
{"bond": "C13:C16", "length_angstrom": 1.396}
{"bond": "C16:C17", "length_angstrom": 1.382}
{"bond": "C9-C4", "length_angstrom": 1.552}
{"bond": "C17:C10", "length_angstrom": 1.400}
{"bond": "C1-H18", "length_angstrom": 1.089}
{"bond": "C1-H19", "length_angstrom": 1.089}
{"bond": "C1-H20", "length_angstrom": 1.088}
{"bond": "C4-H21", "length_angstrom": 1.095}
{"bond": "C5-H22", "length_angstrom": 1.092}
{"bond": "C5-H23", "length_angstrom": 1.089}
{"bond": "C6-H24", "length_angstrom": 1.095}
{"bond": "C6-H25", "length_angstrom": 1.092}
{"bond": "C7-H26", "length_angstrom": 1.084}
{"bond": "C8-H27", "length_angstrom": 1.084}
{"bond": "C9-H28", "length_angstrom": 1.094}
{"bond": "C11-H29", "length_angstrom": 1.082}
{"bond": "C12-H30", "length_angstrom": 1.079}
{"bond": "C15-H31", "length_angstrom": 1.091}
{"bond": "C15-H32", "length_angstrom": 1.092}
{"bond": "C15-H33", "length_angstrom": 1.085}
{"bond": "C16-H34", "length_angstrom": 1.081}
{"bond": "C17-H35", "length_angstrom": 1.082}

{"angle": "C1-C2-C3", "value_degrees": 178.3}
{"angle": "C2-C3-C4", "value_degrees": 177.9}
{"angle": "C3-C4-C5", "value_degrees": 111.8}
{"angle": "C3-C4-C9", "value_degrees": 112.0}
{"angle": "C5-C4-C9", "value_degrees": 110.4}
{"angle": "C4-C5-C6", "value_degrees": 110.1}
{"angle": "C5-C6-C7", "value_degrees": 112.0}
{"angle": "C6-C7-C8", "value_degrees": 123.7}
{"angle": "C7-C8-C9", "value_degrees": 124.1}
{"angle": "C8-C9-C10", "value_degrees": 112.2}
{"angle": "C8-C9-C4", "value_degrees": 109.6}
{"angle": "C10-C9-C4", "value_degrees": 113.3}
{"angle": "C9-C10-C11", "value_degrees": 122.4}
{"angle": "C9-C10-C17", "value_degrees": 119.8}

**CC#C[C@@H]1CCC=C[C@H]1c1ccncc1**

{"bond": "C1-C2", "length_angstrom": 1.460}
{"bond": "C2#C3", "length_angstrom": 1.207}
{"bond": "C3-C4", "length_angstrom": 1.462}
{"bond": "C4-C5", "length_angstrom": 1.531}
{"bond": "C5-C6", "length_angstrom": 1.523}
{"bond": "C6-C7", "length_angstrom": 1.500}
{"bond": "C7=C8", "length_angstrom": 1.334}
{"bond": "C8-C9", "length_angstrom": 1.507}
{"bond": "C9-C10", "length_angstrom": 1.508}
{"bond": "C10:C11", "length_angstrom": 1.390}
{"bond": "C11:C12", "length_angstrom": 1.390}
{"bond": "C12:N13", "length_angstrom": 1.335}
{"bond": "N13:C14", "length_angstrom": 1.336}
{"bond": "C14:C15", "length_angstrom": 1.389}
{"bond": "C9-C4", "length_angstrom": 1.544}
{"bond": "C15:C10", "length_angstrom": 1.393}
{"bond": "C1-H16", "length_angstrom": 1.089}
{"bond": "C1-H17", "length_angstrom": 1.088}
{"bond": "C1-H18", "length_angstrom": 1.088}
{"bond": "C4-H19", "length_angstrom": 1.095}
{"bond": "C5-H20", "length_angstrom": 1.092}
{"bond": "C5-H21", "length_angstrom": 1.089}
{"bond": "C6-H22", "length_angstrom": 1.091}
{"bond": "C6-H23", "length_angstrom": 1.095}
{"bond": "C7-H24", "length_angstrom": 1.083}
{"bond": "C8-H25", "length_angstrom": 1.084}
{"bond": "C9-H26", "length_angstrom": 1.095}
{"bond": "C11-H27", "length_angstrom": 1.082}
{"bond": "C12-H28", "length_angstrom": 1.083}
{"bond": "C14-H29", "length_angstrom": 1.083}
{"bond": "C15-H30", "length_angstrom": 1.082}

{"angle": "C1-C2-C3", "value_degrees": 179.0}
{"angle": "C2-C3-C4", "value_degrees": 178.7}
{"angle": "C3-C4-C5", "value_degrees": 111.8}
{"angle": "C3-C4-C9", "value_degrees": 110.9}
{"angle": "C5-C4-C9", "value_degrees": 109.8}
{"angle": "C4-C5-C6", "value_degrees": 110.6}
{"angle": "C5-C6-C7", "value_degrees": 111.7}
{"angle": "C6-C7-C8", "value_degrees": 123.4}
{"angle": "C7-C8-C9", "value_degrees": 124.0}
{"angle": "C8-C9-C10", "value_degrees": 111.6}
{"angle": "C8-C9-C4", "value_degrees": 110.5}
{"angle": "C10-C9-C4", "value_degrees": 110.6}
{"angle": "C9-C10-C11", "value_degrees": 121.5}
{"angle": "C9-C10-C15", "value_degrees": 121.4}

**CC(=O)[C@@H]1C=CCC[C@@H]1Br**

{"bond": "C1-C2", "length_angstrom": 1.508}
{"bond": "C2=O3", "length_angstrom": 1.209}
{"bond": "C2-C4", "length_angstrom": 1.528}
{"bond": "C4-C5", "length_angstrom": 1.500}
{"bond": "C5=C6", "length_angstrom": 1.333}
{"bond": "C6-C7", "length_angstrom": 1.499}
{"bond": "C7-C8", "length_angstrom": 1.524}
{"bond": "C8-C9", "length_angstrom": 1.518}
{"bond": "C9-Br10", "length_angstrom": 1.966}
{"bond": "C9-C4", "length_angstrom": 1.525}
{"bond": "C1-H11", "length_angstrom": 1.090}
{"bond": "C1-H12", "length_angstrom": 1.085}
{"bond": "C1-H13", "length_angstrom": 1.090}
{"bond": "C4-H14", "length_angstrom": 1.101}
{"bond": "C5-H15", "length_angstrom": 1.080}
{"bond": "C6-H16", "length_angstrom": 1.083}
{"bond": "C7-H17", "length_angstrom": 1.091}
{"bond": "C7-H18", "length_angstrom": 1.093}
{"bond": "C8-H19", "length_angstrom": 1.095}
{"bond": "C8-H20", "length_angstrom": 1.089}
{"bond": "C9-H21", "length_angstrom": 1.086}

{"angle": "C1-C2-O3", "value_degrees": 121.8}
{"angle": "C1-C2-C4", "value_degrees": 116.7}
{"angle": "O3-C2-C4", "value_degrees": 121.4}
{"angle": "C2-C4-C5", "value_degrees": 112.5}
{"angle": "C2-C4-C9", "value_degrees": 113.4}
{"angle": "C5-C4-C9", "value_degrees": 112.0}
{"angle": "C4-C5-C6", "value_degrees": 123.1}
{"angle": "C5-C6-C7", "value_degrees": 123.8}
{"angle": "C6-C7-C8", "value_degrees": 112.0}
{"angle": "C7-C8-C9", "value_degrees": 112.3}
{"angle": "C8-C9-Br10", "value_degrees": 109.5}
{"angle": "C8-C9-C4", "value_degrees": 110.7}
{"angle": "Br10-C9-C4", "value_degrees": 110.4}

**CC(=O)[C@@H]1C=CCC[C@@H]1C#N**

{"bond": "C1-C2", "length_angstrom": 1.502}
{"bond": "C2=O3", "length_angstrom": 1.211}
{"bond": "C2-C4", "length_angstrom": 1.532}
{"bond": "C4-C5", "length_angstrom": 1.502}
{"bond": "C5=C6", "length_angstrom": 1.335}
{"bond": "C6-C7", "length_angstrom": 1.500}
{"bond": "C7-C8", "length_angstrom": 1.524}
{"bond": "C8-C9", "length_angstrom": 1.532}
{"bond": "C9-C10", "length_angstrom": 1.469}
{"bond": "C10#N11", "length_angstrom": 1.157}
{"bond": "C9-C4", "length_angstrom": 1.543}
{"bond": "C1-H12", "length_angstrom": 1.090}
{"bond": "C1-H13", "length_angstrom": 1.085}
{"bond": "C1-H14", "length_angstrom": 1.091}
{"bond": "C4-H15", "length_angstrom": 1.093}
{"bond": "C5-H16", "length_angstrom": 1.083}
{"bond": "C6-H17", "length_angstrom": 1.083}
{"bond": "C7-H18", "length_angstrom": 1.093}
{"bond": "C7-H19", "length_angstrom": 1.091}
{"bond": "C8-H20", "length_angstrom": 1.091}
{"bond": "C8-H21", "length_angstrom": 1.089}
{"bond": "C9-H22", "length_angstrom": 1.090}

{"angle": "C1-C2-O3", "value_degrees": 122.4}
{"angle": "C1-C2-C4", "value_degrees": 119.0}
{"angle": "O3-C2-C4", "value_degrees": 118.6}
{"angle": "C2-C4-C5", "value_degrees": 115.5}
{"angle": "C2-C4-C9", "value_degrees": 108.6}
{"angle": "C5-C4-C9", "value_degrees": 111.2}
{"angle": "C4-C5-C6", "value_degrees": 123.6}
{"angle": "C5-C6-C7", "value_degrees": 123.7}
{"angle": "C6-C7-C8", "value_degrees": 111.7}
{"angle": "C7-C8-C9", "value_degrees": 110.8}
{"angle": "C8-C9-C10", "value_degrees": 109.7}
{"angle": "C8-C9-C4", "value_degrees": 109.8}
{"angle": "C10-C9-C4", "value_degrees": 110.8}
{"angle": "C9-C10-N11", "value_degrees": 178.4}